Vibrations (computed, gas phase, harmonic)

Cc1nc(F)c(N)nc1[C@@H](C)c1nnon1, C8H9FN6O

Frequencies (harmonic, cm-1): 22, 48, 51, 101, 127, 166, 178, 212, 236, 268, 285, 295, 309, 350, 400, 433, 464, 481, 508, 532, 567, 606, 663, 666, 692, 708, 729, 749, 782, 817, 878, 941, 1000, 1024, 1046, 1056, 1062, 1072, 1095, 1141, 1158, 1236, 1271, 1303, 1339, 1344, 1392, 1415, 1422, 1454, 1462, 1498, 1499, 1503, 1508, 1510, 1589, 1604, 1627, 1667, 3040, 3056, 3091, 3105, 3134, 3154, 3158, 3587, 3708
Zero-point energy: 482 kJ/mol
Entropy at 298.15 K (vibrations below 60 cm^-1 counted as 60): 498.3 J/(mol K)
Rotational constants (GHz): 0.946, 0.341, 0.312

Cc1nc(F)c(OCCCO)c2nc(Br)nnc12, C10H10BrFN4O2

Frequencies (harmonic, cm-1): 31, 52, 54, 71, 82, 99, 108, 143, 182, 211, 225, 239, 252, 290, 307, 330, 334, 380, 421, 452, 468, 507, 561, 576, 608, 639, 651, 663, 679, 730, 765, 784, 838, 880, 887, 959, 998, 1002, 1020, 1059, 1068, 1081, 1106, 1131, 1143, 1196, 1209, 1229, 1250, 1308, 1315, 1378, 1392, 1405, 1409, 1419, 1428, 1437, 1444, 1472, 1483, 1485, 1502, 1513, 1522, 1540, 1614, 1635, 3040, 3042, 3048, 3059, 3089, 3100, 3106, 3127, 3169, 3746
Zero-point energy: 533 kJ/mol
Entropy at 298.15 K (vibrations below 60 cm^-1 counted as 60): 555.6 J/(mol K)
Rotational constants (GHz): 0.395, 0.272, 0.164

Cc1nc(F)nc2nc(O)nnc12, C6H4FN5O

Frequencies (harmonic, cm-1): 60, 89, 113, 209, 242, 274, 298, 321, 429, 458, 487, 530, 561, 575, 606, 629, 698, 744, 765, 792, 830, 852, 964, 1002, 1060, 1062, 1138, 1149, 1254, 1294, 1383, 1401, 1416, 1430, 1477, 1483, 1496, 1529, 1584, 1620, 1635, 3062, 3130, 3175, 3785
Zero-point energy: 294 kJ/mol
Entropy at 298.15 K (vibrations below 60 cm^-1 counted as 60): 413.2 J/(mol K)
Rotational constants (GHz): 1.545, 0.641, 0.454